Tautomeric equilibria, computed (gas phase, 298.15 K, ±0.6 kcal/mol):

tautomer A: tautomer B; ΔH (A to B) (kcal/mol); ΔG (A to B) (kcal/mol)
CS(=O)(=O)c1cccc(C(O)=CCO)c1: CS(=O)(=O)c1cccc(C(=O)CCO)c1; -9.6; -9.7
CS(=O)(=O)c1cccc(C(O)C=O)c1: CS(=O)(=O)c1cccc(C(=O)CO)c1; -4.8; -4.9
CS(=O)(=O)c1cccc(C(O)=CO)c1: CS(=O)(=O)c1cccc(C(=O)CO)c1; -8.4; -8.1
CS(=O)(=O)c1cccc(C(O)=CS)c1: CS(=O)(=O)c1cccc(C(=O)CS)c1; -5.8; -6.0
CS(=O)(=O)c1cccc(C(O)C=S)c1: CS(=O)(=O)c1cccc(C(=O)CS)c1; -14.1; -14.6